Molecules in contact (computed, isolated molecules, best geometry found, against the relaxed molecules far apart, machine-learned potential, ±0.1 kcal/mol):

{"pair": "benzene, c1ccccc1 with fluorine, FF", "energy_gained_on_contact_kcal_per_mol": 1.3, "closest_contact": "C···F 3.02 Å"}

14
c1ccccc1 and FF, energy gained on contact 1.3 kcal/mol
C 1.042 0.919 -0.237
C 1.188 -0.122 0.675
C 0.068 -0.666 1.294
C -1.198 -0.169 1.003
C -1.344 0.871 0.090
C -0.224 1.415 -0.530
H 1.913 1.342 -0.719
H 2.172 -0.508 0.901
H 0.181 -1.476 2.001
H -2.069 -0.591 1.484
H -2.328 1.256 -0.137
H -0.337 2.222 -1.239
F 0.379 -2.692 -2.836
F 0.557 -1.801 -1.750